Computed vibrations (gas phase, harmonic):

C[C@H]([P@@](C)CN(C)C)[C@@](Cl)(CCl)N1CCCCC1, C13H27Cl2N2P:

Frequencies (harmonic, cm-1): 21, 35, 49, 55, 65, 82, 92, 124, 148, 154, 188, 194, 206, 219, 235, 250, 255, 263, 267, 291, 317, 323, 334, 342, 372, 396, 409, 425, 438, 450, 457, 484, 509, 538, 640, 683, 704, 721, 733, 772, 800, 820, 844, 866, 869, 881, 899, 920, 936, 961, 973, 1004, 1043, 1058, 1062, 1068, 1072, 1093, 1108, 1121, 1145, 1157, 1174, 1180, 1186, 1187, 1218, 1233, 1277, 1291, 1298, 1300, 1304, 1307, 1315, 1325, 1342, 1344, 1369, 1392, 1395, 1402, 1402, 1409, 1430, 1442, 1450, 1471, 1480, 1482, 1483, 1492, 1494, 1494, 1498, 1503, 1504, 1508, 1512, 1518, 1520, 1533, 2939, 2944, 2971, 2973, 2984, 3022, 3036, 3039, 3040, 3042, 3045, 3072, 3077, 3078, 3083, 3088, 3094, 3116, 3117, 3121, 3130, 3137, 3138, 3144, 3145, 3154, 3210
Zero-point energy: 247.8 kcal/mol
Entropy at 298.15 K (vibrations below 60 cm^-1 counted as 60): 635.6 J/(mol K)
Rotational constants (GHz): 0.411, 0.222, 0.205

COC(=O)CC(CO)(OC)OC, C7H14O5:

Frequencies (harmonic, cm-1): 34, 57, 92, 104, 125, 140, 157, 169, 189, 204, 222, 269, 303, 306, 337, 372, 418, 442, 478, 536, 620, 656, 745, 801, 876, 914, 934, 1049, 1068, 1077, 1102, 1110, 1150, 1180, 1185, 1186, 1199, 1216, 1219, 1225, 1260, 1280, 1335, 1374, 1404, 1443, 1469, 1470, 1479, 1483, 1496, 1502, 1508, 1510, 1514, 1522, 1525, 1795, 3033, 3033, 3047, 3066, 3091, 3106, 3108, 3144, 3145, 3148, 3151, 3160, 3180, 3818
Zero-point energy: 137.3 kcal/mol
Entropy at 298.15 K (vibrations below 60 cm^-1 counted as 60): 492.5 J/(mol K)
Rotational constants (GHz): 1.290, 0.633, 0.571

CS(=O)(=O)c1cc(F)ccc1C#N, C8H6FNO2S:

Frequencies (harmonic, cm-1): 57, 94, 120, 126, 177, 212, 246, 265, 285, 319, 370, 409, 431, 446, 477, 531, 536, 600, 608, 694, 714, 730, 785, 854, 921, 927, 979, 982, 983, 1072, 1146, 1191, 1205, 1257, 1300, 1312, 1358, 1390, 1434, 1458, 1466, 1523, 1622, 1648, 2283, 3060, 3164, 3180, 3212, 3225, 3227
Zero-point energy: 80.9 kcal/mol
Entropy at 298.15 K (vibrations below 60 cm^-1 counted as 60): 446.1 J/(mol K)
Rotational constants (GHz): 1.068, 0.613, 0.426

FC(F)(F)O[C@H]1CCCC[C@H]2C[C@H](C(F)(F)F)OC[C@@H]2C1, C13H18F6O2:

Frequencies (harmonic, cm-1): 21, 37, 46, 49, 64, 80, 120, 159, 180, 204, 230, 245, 268, 281, 295, 310, 321, 325, 351, 384, 436, 447, 468, 477, 489, 509, 534, 549, 575, 594, 626, 635, 640, 683, 738, 767, 811, 819, 833, 850, 875, 903, 939, 946, 970, 976, 995, 1023, 1046, 1052, 1069, 1087, 1113, 1127, 1140, 1145, 1160, 1170, 1178, 1196, 1201, 1218, 1226, 1232, 1253, 1268, 1281, 1297, 1308, 1312, 1325, 1332, 1337, 1347, 1362, 1365, 1384, 1392, 1395, 1397, 1400, 1409, 1412, 1422, 1436, 1437, 1482, 1486, 1493, 1495, 1511, 1516, 1526, 3015, 3019, 3023, 3027, 3033, 3041, 3046, 3049, 3055, 3064, 3068, 3070, 3080, 3087, 3093, 3101, 3110, 3112
Zero-point energy: 197.2 kcal/mol
Entropy at 298.15 K (vibrations below 60 cm^-1 counted as 60): 585.5 J/(mol K)
Rotational constants (GHz): 0.533, 0.156, 0.131

CO[C@H]1CC[C@H](CNc2noc(C(=O)O)n2)O1, C9H13N3O5:

Frequencies (harmonic, cm-1): 21, 34, 43, 48, 67, 100, 125, 129, 173, 189, 202, 226, 294, 305, 357, 398, 417, 451, 457, 558, 565, 573, 608, 654, 680, 710, 757, 766, 796, 809, 856, 878, 904, 938, 965, 977, 1015, 1028, 1038, 1060, 1087, 1101, 1134, 1150, 1158, 1172, 1186, 1196, 1237, 1242, 1259, 1298, 1311, 1327, 1338, 1352, 1366, 1391, 1400, 1422, 1443, 1479, 1487, 1498, 1506, 1508, 1520, 1522, 1614, 1640, 1827, 3000, 3014, 3047, 3067, 3077, 3081, 3092, 3094, 3132, 3150, 3152, 3604, 3772
Zero-point energy: 149.6 kcal/mol
Entropy at 298.15 K (vibrations below 60 cm^-1 counted as 60): 541.2 J/(mol K)
Rotational constants (GHz): 1.361, 0.160, 0.147

CO[C@H]1CC[C@@H](CNc2noc(C(=O)O)n2)O1, C9H13N3O5:

Frequencies (harmonic, cm-1): 20, 32, 45, 61, 94, 111, 132, 149, 182, 199, 211, 213, 302, 330, 352, 362, 416, 460, 538, 553, 564, 574, 595, 644, 659, 718, 753, 771, 806, 823, 838, 866, 903, 925, 929, 978, 1015, 1020, 1031, 1052, 1077, 1098, 1120, 1138, 1172, 1188, 1190, 1200, 1237, 1242, 1268, 1278, 1311, 1326, 1345, 1355, 1384, 1398, 1402, 1406, 1426, 1479, 1489, 1500, 1511, 1518, 1521, 1548, 1630, 1651, 1833, 3023, 3027, 3060, 3063, 3069, 3079, 3082, 3095, 3132, 3147, 3154, 3528, 3773
Zero-point energy: 149.7 kcal/mol
Entropy at 298.15 K (vibrations below 60 cm^-1 counted as 60): 533.0 J/(mol K)
Rotational constants (GHz): 1.084, 0.220, 0.195